Bond dissociation enthalpies, calculated (gas phase, 298.15 K, some bonds left out, ±0.5 kcal/mol)

**NCc1ccon1**

bond: radicals formed; bond dissociation enthalpy (kcal/mol)
C-N: [NH2] + [CH2]c1ccon1; 76.5
C-C: [CH2]N + [c]1ccon1; 101.6
N-H: [NH]Cc1ccon1 + [H]; 100.6
C-H: N[CH]c1ccon1 + [H]; 83.6
C-H: NCc1[c]con1 + [H]; 121.5
C-H: NCc1c[c]on1 + [H]; 118.3

**CS(=O)(=O)CC(=S)Br**

C-S: [CH3] + O=[S](=O)CC(=S)Br; 72.0
C-S: C[S](=O)=O + [CH2]C(=S)Br; 51.8
C-C: [CH2]S(C)(=O)=O + S=[C]Br; 83.6
C-Br: CS(=O)(=O)C[C]=S + [Br]; 62.6
C-H: [CH2]S(=O)(=O)CC(=S)Br + [H]; 104.7
C-H: CS(=O)(=O)[CH]C(=S)Br + [H]; 90.3

**C#CC1CCNCS1**

C-C: [C]#C + [CH]1CCNCS1; 116.7
C-H: [C]#CC1CCNCS1 + [H]; 133.5
C-H: C#C[C]1CCNCS1 + [H]; 83.0
C-H: C#CC1[CH]CNCS1 + [H]; 99.4
N-H: C#CC1CC[N]CS1 + [H]; 95.4
C-H: C#CC1CCN[CH]S1 + [H]; 90.5